**Calculated conformers (gas phase, atoms numbered as in the SMILES, hydrogens last, machine-learned potential, ±0.4 kJ/mol)**

**CS[C@@H]1C(=O)NC(=O)[C@H]1CC(=O)O**

conformer: shape | energy above the lowest (kJ/mol)
- 1: C1-S2-C3-C4 -72°; C7-C9-C10-C11 59°; C9-C10-C11-O12 0°; C10-C11-O13-H22 179° | 0.00
- 2: C1-S2-C3-C4 50°; C7-C9-C10-C11 58°; C9-C10-C11-O12 0°; C10-C11-O13-H22 179° | 3.38
- 3: C1-S2-C3-C4 -75°; C7-C9-C10-C11 178°; C9-C10-C11-O12 -97°; C10-C11-O13-H22 -175° | 9.08
- 4: C1-S2-C3-C4 -71°; C7-C9-C10-C11 70°; C9-C10-C11-O12 154°; C10-C11-O13-H22 -178° | 9.34
- 5: C1-S2-C3-C4 -180°; C7-C9-C10-C11 59°; C9-C10-C11-O12 -1°; C10-C11-O13-H22 179° | 10.43

**CS[C@@H]1C(=O)NC(=O)[C@H]1CCO**

- 1: C1-S2-C3-C4 -74°; C7-C9-C10-C11 -168°; C9-C10-C11-O12 -67°; C10-C11-O12-H23 80° | 0.00
- 2: C1-S2-C3-C4 -67°; C7-C9-C10-C11 -51°; C9-C10-C11-O12 -46°; C10-C11-O12-H23 83°; hydrogen bond O12-H···O8 2.13 Å | 2.33
- 3: C1-S2-C3-C4 -73°; C7-C9-C10-C11 71°; C9-C10-C11-O12 -45°; C10-C11-O12-H23 -57° | 3.12
- 4: C1-S2-C3-C4 -75°; C7-C9-C10-C11 178°; C9-C10-C11-O12 56°; C10-C11-O12-H23 -88° | 3.60
- 5: C1-S2-C3-C4 51°; C7-C9-C10-C11 179°; C9-C10-C11-O12 54°; C10-C11-O12-H23 -86° | 5.70